## Calculated heats of reaction (isolated molecules, 298.15 K, ±0.8 kcal/mol)

| reaction | type | ΔH (kcal/mol) | Gibbs energy of reaction (kcal/mol) |
| --- | --- | --- | --- |
| CC(=O)NC=Cc1ccncc1 + O ⇌ CC(=O)NCC(O)c1ccncc1 | addition of water to the C=C bond | -7.4 | 4.9 |
| CC(=O)Oc1cc(C(C)C)cc(C2CC2)c1 + O ⇌ CC(=O)O + CC(C)c1cc(O)cc(C2CC2)c1 | hydrolysis of the C(=O)-O bond | -1.9 | -3.2 |